# Computed effects of one substituent (gas phase, 298.15 K, ±1.9 kJ/mol)

## Bond dissociation enthalpy

{"substituent": "fluoro", "molecule": "OCCC(CO)CF", "product": "O[CH]C(CF)CCO + [H]", "bond_dissociation_enthalpy_kj_per_mol": 391.6}
{"substituent": "isopropyl", "molecule": "CC(C)CC(CO)CCO", "product": "CC(C)CC([CH]O)CCO + [H]", "bond_dissociation_enthalpy_kj_per_mol": 394.1}
{"substituent": "propargyl", "molecule": "C#CCCC(CO)CCO", "product": "C#CCCC([CH]O)CCO + [H]", "bond_dissociation_enthalpy_kj_per_mol": 397.5}
{"substituent": "isopropenyl", "molecule": "C=C(C)CC(CO)CCO", "product": "C=C(C)CC([CH]O)CCO + [H]", "bond_dissociation_enthalpy_kj_per_mol": 399.5}
{"substituent": "H", "molecule": "CC(CO)CCO", "product": "CC([CH]O)CCO + [H]", "bond_dissociation_enthalpy_kj_per_mol": 402.2}
{"substituent": "4-methylphenyl", "molecule": "Cc1ccc(CC(CO)CCO)cc1", "product": "Cc1ccc(CC([CH]O)CCO)cc1 + [H]", "bond_dissociation_enthalpy_kj_per_mol": 408.3}

{"substituent": "carbamoyl", "molecule": "CC(C)(C)c1cccc(C(N)=O)c1", "product": "CC(C)(C)c1cc[c]c(C(N)=O)c1 + [H]", "bond_dissociation_enthalpy_kj_per_mol": 464.7}
{"substituent": "dimethylamino", "molecule": "CN(C)c1cccc(C(C)(C)C)c1", "product": "CN(C)c1[c]ccc(C(C)(C)C)c1 + [H]", "bond_dissociation_enthalpy_kj_per_mol": 466.1}
{"substituent": "tert-butyl", "molecule": "CC(C)(C)c1cccc(C(C)(C)C)c1", "product": "CC(C)(C)c1[c]ccc(C(C)(C)C)c1 + [H]", "bond_dissociation_enthalpy_kj_per_mol": 466.8}
{"substituent": "isopropyl", "molecule": "CC(C)c1cccc(C(C)(C)C)c1", "product": "CC(C)c1[c]ccc(C(C)(C)C)c1 + [H]", "bond_dissociation_enthalpy_kj_per_mol": 469.8}
{"substituent": "cyclopropyl", "molecule": "CC(C)(C)c1cccc(C2CC2)c1", "product": "CC(C)(C)c1cc[c]c(C2CC2)c1 + [H]", "bond_dissociation_enthalpy_kj_per_mol": 470.0}
{"substituent": "ethyl", "molecule": "CCc1cccc(C(C)(C)C)c1", "product": "CCc1[c]ccc(C(C)(C)C)c1 + [H]", "bond_dissociation_enthalpy_kj_per_mol": 471.9}
{"substituent": "benzyl", "molecule": "CC(C)(C)c1cccc(Cc2ccccc2)c1", "product": "CC(C)(C)c1cc[c]c(Cc2ccccc2)c1 + [H]", "bond_dissociation_enthalpy_kj_per_mol": 472.3}
{"substituent": "phenyl", "molecule": "CC(C)(C)c1cccc(-c2ccccc2)c1", "product": "CC(C)(C)c1cc[c]c(-c2ccccc2)c1 + [H]", "bond_dissociation_enthalpy_kj_per_mol": 472.3}
{"substituent": "H", "molecule": "CC(C)(C)c1ccccc1", "product": "CC(C)(C)c1cc[c]cc1 + [H]", "bond_dissociation_enthalpy_kj_per_mol": 472.6}
{"substituent": "allyl", "molecule": "C=CCc1cccc(C(C)(C)C)c1", "product": "C=CCc1[c]ccc(C(C)(C)C)c1 + [H]", "bond_dissociation_enthalpy_kj_per_mol": 472.9}
{"substituent": "amino", "molecule": "CC(C)(C)c1cccc(N)c1", "product": "CC(C)(C)c1cc[c]c(N)c1 + [H]", "bond_dissociation_enthalpy_kj_per_mol": 474.7}
{"substituent": "hydroxy", "molecule": "CC(C)(C)c1cccc(O)c1", "product": "CC(C)(C)c1cc[c]c(O)c1 + [H]", "bond_dissociation_enthalpy_kj_per_mol": 475.0}
{"substituent": "formyl", "molecule": "CC(C)(C)c1cccc(C=O)c1", "product": "CC(C)(C)c1cc[c]c(C=O)c1 + [H]", "bond_dissociation_enthalpy_kj_per_mol": 475.6}
{"substituent": "trifluoromethyl", "molecule": "CC(C)(C)c1cccc(C(F)(F)F)c1", "product": "CC(C)(C)c1cc[c]c(C(F)(F)F)c1 + [H]", "bond_dissociation_enthalpy_kj_per_mol": 478.9}
{"substituent": "chloro", "molecule": "CC(C)(C)c1cccc(Cl)c1", "product": "CC(C)(C)c1cc[c]c(Cl)c1 + [H]", "bond_dissociation_enthalpy_kj_per_mol": 480.2}
{"substituent": "nitro", "molecule": "CC(C)(C)c1cccc([N+](=O)[O-])c1", "product": "CC(C)(C)c1cc[c]c([N+](=O)[O-])c1 + [H]", "bond_dissociation_enthalpy_kj_per_mol": 484.6}

## Proton affinity

{"substituent": "cyano", "molecule": "C#CCC(O)CC#N", "product": "C#CCC([OH2+])CC#N", "proton_affinity_kj_per_mol": 768.5}
{"substituent": "trifluoromethyl", "molecule": "C#CCC(O)CC(F)(F)F", "product": "C#CCC([OH2+])CC(F)(F)F", "proton_affinity_kj_per_mol": 785.4}
{"substituent": "nitro", "molecule": "C#CCC(O)C[N+](=O)[O-]", "product": "C#CCC([OH2+])C[N+](=O)[O-]", "proton_affinity_kj_per_mol": 797.9}
{"substituent": "4-nitrophenyl", "molecule": "C#CCC(O)Cc1ccc([N+](=O)[O-])cc1", "product": "C#CCC([OH2+])Cc1ccc([N+](=O)[O-])cc1", "proton_affinity_kj_per_mol": 799.7}
{"substituent": "H", "molecule": "C#CCC(C)O", "product": "C#CCC(C)[OH2+]", "proton_affinity_kj_per_mol": 802.0}
{"substituent": "ethynyl", "molecule": "C#CCC(O)CC#C", "product": "C#CCC([OH2+])CC#C", "proton_affinity_kj_per_mol": 812.9}
{"substituent": "mercapto", "molecule": "C#CCC(O)CS", "product": "C#CCC([OH2+])CS", "proton_affinity_kj_per_mol": 813.0}
{"substituent": "tert-butyl", "molecule": "C#CCC(O)CC(C)(C)C", "product": "C#CCC([OH2+])CC(C)(C)C", "proton_affinity_kj_per_mol": 827.1}
{"substituent": "methoxy", "molecule": "C#CCC(O)COC", "product": "C#CCC([OH2+])COC", "proton_affinity_kj_per_mol": 834.2}
{"substituent": "allyl", "molecule": "C#CCC(O)CCC=C", "product": "C#CCC([OH2+])CCC=C", "proton_affinity_kj_per_mol": 844.9}